# Calculated reaction enthalpies from bond strengths (isolated molecules, 298.15 K, bond dissociation enthalpies in kJ/mol, ±2 kJ/mol)

SC1CN(Br)CCO1 + N (ammonia) -> NC1CN(Br)CCO1 + S (hydrogen sulfide); broken C-S in SC1CN(Br)CCO1 304, N-H in N (ammonia) 449; formed C-N in NC1CN(Br)CCO1 381, S-H in S (hydrogen sulfide) 380; ΔH 753 - 761 = -8 kJ/mol

C#CC1CCN(CN)C(=O)C1 + Cl (hydrogen chloride) -> C#CC1CC(=O)N(CN)C(Cl)C1 + [H][H] (hydrogen); broken C-H in C#CC1CCN(CN)C(=O)C1 379, Cl-H in Cl (hydrogen chloride) 431; formed C-Cl in C#CC1CC(=O)N(CN)C(Cl)C1 330, H-H in [H][H] (hydrogen) 435; ΔH 810 - 765 = 45 kJ/mol